Conformers, computed (gas phase, atoms numbered as in the SMILES, hydrogens last, ±0.004 eV)

**O=CCc1cccc(CCl)c1**

conformer: shape, ΔE (eV)
- 1: O1-C2-C3-C4 120°; C2-C3-C4-C5 100°; C7-C8-C9-Cl10 88°, 0.000
- 2: O1-C2-C3-C4 122°; C2-C3-C4-C5 -74°; C7-C8-C9-Cl10 96°, 0.001
- 3: O1-C2-C3-C4 125°; C2-C3-C4-C5 -75°; C7-C8-C9-Cl10 -96°, 0.002
- 4: O1-C2-C3-C4 5°; C2-C3-C4-C5 111°; C7-C8-C9-Cl10 91°, 0.022

**O=CCc1cccc(CF)c1**

- 1: O1-C2-C3-C4 -121°; C2-C3-C4-C5 78°; C7-C8-C9-F10 -172°, 0.000
- 2: O1-C2-C3-C4 120°; C2-C3-C4-C5 104°; C7-C8-C9-F10 0°, 0.003
- 3: O1-C2-C3-C4 0°; C2-C3-C4-C5 83°; C7-C8-C9-F10 8°, 0.040

**O=CCc1cccc([SiH3])c1**

- 1: O1-C2-C3-C4 -121°; C2-C3-C4-C5 76°, 0.000
- 2: O1-C2-C3-C4 -121°; C2-C3-C4-C5 75°, 0.000
- 3: O1-C2-C3-C4 -124°; C2-C3-C4-C5 -102°, 0.004
- 4: O1-C2-C3-C4 4°; C2-C3-C4-C5 103°, 0.034

**O=Cc1cccc(CCCl)c1**

- 1: O1-C2-C3-C4 -179°; C6-C7-C8-C9 91°; C7-C8-C9-Cl10 -179°, 0.000
- 2: O1-C2-C3-C4 -180°; C6-C7-C8-C9 -97°; C7-C8-C9-Cl10 66°, 0.001
- 3: O1-C2-C3-C4 1°; C6-C7-C8-C9 84°; C7-C8-C9-Cl10 66°, 0.013

**O=Cc1cccc(CCO)c1**

- 1: O1-C2-C3-C4 -179°; C6-C7-C8-C9 95°; C7-C8-C9-O10 -62°; C8-C9-O10-H20 64°, 0.000
- 2: O1-C2-C3-C4 0°; C6-C7-C8-C9 81°; C7-C8-C9-O10 62°; C8-C9-O10-H20 -63°, 0.007
- 3: O1-C2-C3-C4 -180°; C6-C7-C8-C9 -82°; C7-C8-C9-O10 67°; C8-C9-O10-H20 -174°, 0.033
- 4: O1-C2-C3-C4 0°; C6-C7-C8-C9 -99°; C7-C8-C9-O10 -67°; C8-C9-O10-H20 173°, 0.039
- 5: O1-C2-C3-C4 179°; C6-C7-C8-C9 -94°; C7-C8-C9-O10 179°; C8-C9-O10-H20 178°, 0.041

**O=Cc1cccc(CCc2ccccc2)c1**

- 1: O1-C2-C3-C4 0°; C6-C7-C8-C9 -88°; C7-C8-C9-C10 -62°; C8-C9-C10-C11 -80°, 0.000
- 2: O1-C2-C3-C4 0°; C6-C7-C8-C9 89°; C7-C8-C9-C10 63°; C8-C9-C10-C11 81°, 0.000
- 3: O1-C2-C3-C4 -179°; C6-C7-C8-C9 94°; C7-C8-C9-C10 -63°; C8-C9-C10-C11 -80°, 0.006
- 4: O1-C2-C3-C4 180°; C6-C7-C8-C9 92°; C7-C8-C9-C10 -63°; C8-C9-C10-C11 95°, 0.006
- 5: O1-C2-C3-C4 -180°; C6-C7-C8-C9 -82°; C7-C8-C9-C10 -61°; C8-C9-C10-C11 -80°, 0.019